Vibrations, calculated (gas phase, harmonic):

**COC(=O)[C@]1(C(=O)O)CN[C@H](OC(=O)c2ccncn2)O1, C11H11N3O7**

Frequencies (harmonic, cm-1): 18, 28, 43, 47, 58, 72, 94, 101, 141, 150, 155, 158, 214, 236, 263, 306, 317, 336, 368, 369, 434, 439, 444, 461, 518, 572, 600, 652, 671, 714, 726, 752, 757, 792, 803, 812, 824, 846, 884, 891, 931, 972, 985, 995, 1007, 1023, 1032, 1041, 1086, 1099, 1116, 1153, 1157, 1169, 1183, 1186, 1208, 1214, 1224, 1273, 1306, 1324, 1333, 1342, 1374, 1398, 1403, 1425, 1465, 1479, 1497, 1498, 1504, 1508, 1606, 1627, 1797, 1816, 1831, 3069, 3100, 3153, 3174, 3177, 3185, 3186, 3194, 3232, 3538, 3770
Zero-point energy: 147.9 kcal/mol
Entropy at 298.15 K (vibrations below 60 cm^-1 counted as 60): 594.1 J/(mol K)
Rotational constants (GHz): 0.578, 0.216, 0.186

**CSc1cccc(NC(=O)CS)c1, C9H11NOS2**

Frequencies (harmonic, cm-1): 25, 48, 65, 78, 92, 142, 170, 231, 242, 257, 289, 332, 361, 396, 444, 448, 485, 551, 592, 665, 675, 701, 717, 753, 768, 786, 822, 883, 907, 934, 973, 975, 983, 995, 1013, 1013, 1113, 1130, 1188, 1211, 1249, 1275, 1278, 1307, 1348, 1363, 1445, 1465, 1477, 1491, 1510, 1579, 1637, 1645, 1743, 2703, 3049, 3080, 3142, 3146, 3150, 3176, 3187, 3204, 3270, 3559
Zero-point energy: 115.7 kcal/mol
Entropy at 298.15 K (vibrations below 60 cm^-1 counted as 60): 492.3 J/(mol K)
Rotational constants (GHz): 1.219, 0.299, 0.241

**CC(C)(N)n1cncn1, C5H10N4**

Frequencies (harmonic, cm-1): 49, 127, 186, 239, 253, 289, 336, 362, 374, 475, 510, 617, 675, 698, 805, 889, 900, 907, 949, 972, 1003, 1026, 1031, 1102, 1145, 1203, 1230, 1251, 1312, 1316, 1354, 1380, 1408, 1420, 1456, 1483, 1497, 1504, 1518, 1537, 1665, 3043, 3047, 3122, 3128, 3147, 3151, 3268, 3303, 3518, 3613
Zero-point energy: 101.2 kcal/mol
Entropy at 298.15 K (vibrations below 60 cm^-1 counted as 60): 381.1 J/(mol K)
Rotational constants (GHz): 3.229, 1.315, 1.171

**C[C@H]1CC[C@H]2SCN[C@]2(Br)[C@@H](S(C)(=O)=O)C1, C10H18BrNO2S2**

Frequencies (harmonic, cm-1): 50, 59, 94, 104, 125, 143, 170, 181, 189, 207, 216, 243, 245, 268, 289, 317, 319, 347, 360, 418, 432, 452, 484, 529, 539, 566, 580, 632, 695, 710, 743, 790, 822, 837, 878, 883, 941, 953, 969, 981, 982, 997, 1034, 1053, 1092, 1098, 1112, 1138, 1152, 1161, 1179, 1206, 1210, 1231, 1254, 1271, 1280, 1297, 1325, 1330, 1347, 1353, 1365, 1365, 1376, 1391, 1397, 1411, 1420, 1455, 1469, 1484, 1492, 1499, 1507, 1508, 1511, 1522, 3016, 3028, 3028, 3029, 3034, 3039, 3043, 3047, 3066, 3076, 3091, 3104, 3109, 3118, 3123, 3170, 3193, 3519
Zero-point energy: 177.1 kcal/mol
Entropy at 298.15 K (vibrations below 60 cm^-1 counted as 60): 545.2 J/(mol K)
Rotational constants (GHz): 0.423, 0.337, 0.263

**O=[N+]([O-])c1ccc(CSSCc2cccs2)cc1, C12H11NO2S3**

Frequencies (harmonic, cm-1): 15, 30, 35, 53, 57, 66, 80, 126, 134, 204, 220, 242, 303, 317, 327, 356, 396, 418, 495, 501, 526, 529, 567, 607, 633, 641, 665, 685, 705, 710, 715, 760, 773, 816, 846, 849, 869, 871, 874, 891, 898, 918, 985, 996, 1036, 1058, 1096, 1116, 1129, 1133, 1160, 1199, 1218, 1228, 1255, 1264, 1284, 1334, 1350, 1386, 1393, 1446, 1459, 1470, 1480, 1535, 1576, 1584, 1650, 1656, 3053, 3058, 3124, 3125, 3187, 3194, 3211, 3226, 3235, 3236, 3254
Zero-point energy: 131.7 kcal/mol
Entropy at 298.15 K (vibrations below 60 cm^-1 counted as 60): 565.7 J/(mol K)
Rotational constants (GHz): 0.590, 0.170, 0.153